**Proton affinities of O=C(O)n1nnnc1F (computed, isolated molecules, 298.15 K, ±0.02 eV)**

| ion formed | atom | proton affinity (eV) |
| --- | --- | --- |
| O=C(O)n1n[nH+]nc1F | N | 8.288 |
| O=C(O)n1nn[nH+]c1F | N | 8.265 |
| O=C(O)n1[nH+]nnc1F | N | 7.835 |
| OC(=[OH+])n1nnnc1F | O | 7.401 |
| O=C([OH2+])n1nnnc1F | O | 6.400 |